Calculated electron affinities of radicals (gas phase, 298.15 K, ±2 kJ/mol):

| radical | anion | electron affinity (kJ/mol) |
| --- | --- | --- |
| CSC1C[CH]C(=O)C(S)C1 | CSC1C[CH-]C(=O)C(S)C1 | 214.0 |
| CSC1CCC(=O)[C](S)C1 | CSC1CCC(=O)[C-](S)C1 | 174.3 |
| CSC1CCC(=O)C([S])C1 | CSC1CCC(=O)C([S-])C1 | 264.6 |